**Tautomeric equilibria, computed (gas phase, 298.15 K, ±1.9 kJ/mol)**

| tautomer A | tautomer B | ΔH (A to B) (kJ/mol) | ΔG (A to B) (kJ/mol) | B at equilibrium (%) |
| --- | --- | --- | --- | --- |
| CC(C)C1CCC(=C(O)O)CC1 | CC(C)C1CCC(C(=O)O)CC1 | -108.7 | -106.6 | >99 |
| CC(C=CO)CS | CC(CS)CC=O | -28.4 | -30.5 | >99 |
| C#CCOC(O)=NC=C(O)OC | C#CCOC(=O)NCC(=O)OC | -164.0 | -167.7 | >99 |
| C#CCOC(O)=NCC(=O)OC | C#CCOC(=O)NCC(=O)OC | -77.2 | -82.9 | >99 |
| C#CCOC(=O)NC=C(O)OC | C#CCOC(=O)NCC(=O)OC | -103.6 | -102.7 | >99 |
| OC=CNCc1ccccc1 | O=CCNCc1ccccc1 | -26.3 | -23.6 | >99 |
| C=CCC=CC(O)=CBr | C=CCC=CC(=O)CBr | -24.8 | -26.4 | >99 |
| C=CC=CCC(O)=CBr | C=CCC=CC(=O)CBr | -19.6 | -21.8 | >99 |
| C=CC=CCC(=O)CBr | C=CCC=CC(=O)CBr | 10.2 | 9.4 | 2 |
| C=CC=CC=C(O)CBr | C=CCC=CC(=O)CBr | 0.0 | -2.4 | 72 |
| NC(O)=CNS(=O)(=O)c1cccc(F)c1 | NC(=O)CNS(=O)(=O)c1cccc(F)c1 | -94.7 | -96.1 | >99 |
| N=C(O)CNS(=O)(=O)c1cccc(F)c1 | NC(=O)CNS(=O)(=O)c1cccc(F)c1 | -54.6 | -56.4 | >99 |
| COC(O)=CC(C)C(C)=O | COC(=O)CC(C)C(C)=O | -104.2 | -107.2 | >99 |
| COC(O)=CC(C)=C(C)O | COC(=O)CC(C)C(C)=O | -138.4 | -140.6 | >99 |
| COC(=O)CC(C)=C(C)O | COC(=O)CC(C)C(C)=O | -42.0 | -44.6 | >99 |
| C=C(O)C(C)CC(=O)OC | COC(=O)CC(C)C(C)=O | -50.9 | -56.0 | >99 |
| COC(O)=C1CCCC(S)O1 | COC(=O)C1CCCC(S)O1 | -96.8 | -96.2 | >99 |
| CC(O)=CC(CC=CO)S(C)(=O)=O | CC(=O)CC(CCC=O)S(C)(=O)=O | -70.7 | -69.4 | >99 |
| C=C(O)CC(CCC=O)S(C)(=O)=O | CC(=O)CC(CCC=O)S(C)(=O)=O | -53.3 | -57.1 | >99 |
| CC(=O)CC(CC=CO)S(C)(=O)=O | CC(=O)CC(CCC=O)S(C)(=O)=O | -23.7 | -24.4 | >99 |
| C=C(O)CC(CC=CO)S(C)(=O)=O | CC(=O)CC(CCC=O)S(C)(=O)=O | -93.2 | -95.0 | >99 |
| OC1=NC(O)C(O)=N1 | O=C1NC(=O)C(O)N1 | -124.1 | -126.2 | >99 |
| Oc1nc(O)c(O)[nH]1 | O=C1NC(=O)C(O)N1 | -130.2 | -125.2 | >99 |
| O=C1NC(O)=NC1O | O=C1NC(=O)C(O)N1 | -74.5 | -75.8 | >99 |
| O=C1N=C(O)C(O)N1 | O=C1NC(=O)C(O)N1 | -65.9 | -68.2 | >99 |
| N#CCC=C(O)C=C[SiH3] | N#CCCC(=O)C=C[SiH3] | -39.7 | -39.0 | >99 |